**Computed reaction energies (gas phase, 298.15 K, ±3 kJ/mol)**

{"reaction": "COC(=O)c1nccc(CC#N)n1 + ClCl = COC(=O)c1nccc(C(Cl)C#N)n1 + Cl", "reaction_enthalpy_kj_per_mol": -87, "delta_g_kj_per_mol": -84}
{"reaction": "COC(=O)c1nccc(CC#N)n1 + ClCl = COC(=O)c1ncc(Cl)c(CC#N)n1 + Cl", "reaction_enthalpy_kj_per_mol": -107, "delta_g_kj_per_mol": -104}